Calculated bond lengths and angles of CSc1ccn(CC(C)(C)C)c1O[C@H](c1ccnnc1)C(C)(C)C (isolated molecules, atoms numbered as in the SMILES, hydrogens last)

bond	length (Å)
C1-S2	1.809
S2-C3	1.749
C3:C4	1.431
C4:C5	1.365
C5:N6	1.379
N6-C7	1.450
C7-C8	1.536
C8-C9	1.526
C8-C10	1.525
C8-C11	1.527
N6:C12	1.369
C12-O13	1.353
O13-C14	1.432
C14-C15	1.504
C15:C16	1.379
C16:C17	1.393
C17:N18	1.330
N18:N19	1.335
N19:C20	1.329
C14-C21	1.542
C21-C22	1.529
C21-C23	1.527
C21-C24	1.526
C12:C3	1.384
C20:C15	1.398

angle	value (degrees)
C1-S2-C3	100.4
S2-C3-C4	125.1
S2-C3-C12	128.9
C4-C3-C12	105.9
C3-C4-C5	107.9
C4-C5-N6	108.5
C5-N6-C7	125.4
C5-N6-C12	108.6
C7-N6-C12	126.0
N6-C7-C8	115.4
C7-C8-C9	110.7
C7-C8-C10	110.6
C7-C8-C11	106.7
C9-C8-C10	109.6